## Reaction enthalpies from bond strengths (calculated, gas phase, 298.15 K, bond dissociation enthalpies in kcal/mol, ±0.7 kcal/mol)

COc1ccc(CNC(=O)CC(C)(C)C)cc1 + hydrogen chloride, Cl -> COc1ccc(Cl)cc1 + CNC(=O)CC(C)(C)C; broken C-C in COc1ccc(CNC(=O)CC(C)(C)C)cc1 97.9, Cl-H in hydrogen chloride, Cl 103.0; formed C-Cl in COc1ccc(Cl)cc1 97.5, C-H in CNC(=O)CC(C)(C)C 93.5; ΔH 200.9 - 191.0 = 9.9 kcal/mol